Electron affinities of radicals (computed, gas phase, 298.15 K, machine-learned potential, ±2 kJ/mol)

radical	anion	electron affinity (kJ/mol)
CC(C)(C)C1COC(P([O])(=O)O)C1	CC(C)(C)C1COC(P(=O)([O-])O)C1	425
CC(C)C1C[C](C#N)CO1	CC(C)C1C[C-](C#N)CO1	149
CC(C)C1C[C](C(N)=O)CO1	CC(C)C1C[C-](C(N)=O)CO1	147
CC(C)C1CC(C([NH])=O)CO1	CC(C)C1CC(C([NH-])=O)CO1	298
CC(C)C1CC(C[NH])CO1	CC(C)C1CC(C[NH-])CO1	92
CC(C)C1CC(C[O])CO1	CC(C)C1CC(C[O-])CO1	198
CC(C)C1CC([O])CO1	CC(C)C1CC([O-])CO1	208